Effects of one substituent, calculated (gas phase, 298.15 K, ±2 kJ/mol):

Bond dissociation enthalpy:

substituent    molecule                    product                            bond dissociation enthalpy (kJ/mol)
dimethylamino  CC(C)c1cc(N(C)C)n[nH]1      CC(C)C1=CC(N(C)C)=N[N]1 + [H]      367.7
ethyl          CCc1cc(C(C)C)[nH]n1         CCC1=N[N]C(C(C)C)=C1 + [H]         425.7
benzyl         CC(C)c1cc(Cc2ccccc2)n[nH]1  CC(C)C1=CC(Cc2ccccc2)=N[N]1 + [H]  427.2
aminomethyl    CC(C)c1cc(CN)n[nH]1         CC(C)C1=CC(CN)=N[N]1 + [H]         428.3
formyl         CC(C)c1cc(C=O)n[nH]1        CC(C)C1=CC(C=O)=N[N]1 + [H]        447.2

Deprotonation enthalpy:

substituent      molecule                    product                        deprotonation enthalpy (kJ/mol)
nitro            O=C1CC([N+](=O)[O-])CCN1CO  O=C1C[C-]([N+](=O)[O-])CCN1CO  1447.2
formyl           O=CC1CCN(CO)C(=O)C1         O=C[C-]1CCN(CO)C(=O)C1         1472.4
carboxy          O=C(O)C1CCN(CO)C(=O)C1      O=C(O)[C-]1CCN(CO)C(=O)C1      1493.8
methoxycarbonyl  COC(=O)C1CCN(CO)C(=O)C1     COC(=O)[C-]1CCN(CO)C(=O)C1     1507.0
cyano            N#CC1CCN(CO)C(=O)C1         N#C[C-]1CCN(CO)C(=O)C1         1514.8